Electron affinities of radicals, calculated (isolated molecules, 298.15 K, ±2 kJ/mol)

radical,anion,electron affinity (kJ/mol)
[CH2]C(=O)NCOC(=O)CC(=O)OC,[CH2-]C(=O)NCOC(=O)CC(=O)OC,184.4
COC(=O)[CH]Oc1cccc(Cl)c1,COC(=O)[CH-]Oc1cccc(Cl)c1,186.6
O=C(O)[CH]c1nn[nH]n1,O=C(O)[CH-]c1nn[nH]n1,249.1
COC(=O)[CH]C(=O)OCNC(C)=O,COC(=O)[CH-]C(=O)OCNC(C)=O,294.0
COC(=O)CC(=O)OC[N]C(C)=O,COC(=O)CC(=O)OC[N-]C(C)=O,307.0
[CH2]S(=O)(=O)C(O)(C(=O)OCC(F)F)n1ncnc1OC(F)(F)F,[CH2-]S(=O)(=O)C(O)(C(=O)OCC(F)F)n1ncnc1OC(F)(F)F,321.8
CN(C)C1CCN(C([O])=O)CC1,CN(C)C1CCN(C(=O)[O-])CC1,322.9
O=[N+]([O-])c1ccc([S])nc1,O=[N+]([O-])c1ccc([S-])nc1,330.8
[O]C(=O)Cc1nn[nH]n1,O=C([O-])Cc1nn[nH]n1,360.7
O=C(O)CC1=N[N]N=N1,O=C(O)Cc1nn[n-]n1,457.6